**Reaction energies, calculated (gas phase, 298.15 K, ±2 kJ/mol)**

| reaction | type | heat of reaction (kJ/mol) | ΔG (kJ/mol) | log10 K |
| --- | --- | --- | --- | --- |
| NC(=O)C=CCCCl + Cl → CCC=CC(N)=O + ClCl | reverse of the chlorination of a saturated carbon | 117.0 | 116.5 | -20.4 |